Calculated electron affinities of radicals (gas phase, 298.15 K, ±0.4 kcal/mol):

radical          anion             electron affinity (kcal/mol)
[CH2]C(=O)ON=CF  [CH2-]C(=O)ON=CF  48.2